## Tautomers (calculated, gas phase, 298.15 K, machine-learned potential, ±0.016 eV)

tautomer A,tautomer B,ΔH (A to B) (eV),ΔG (A to B) (eV),B at equilibrium (%)
OC1=C(C(F)F)CCO1,O=C1OCCC1C(F)F,-0.956,-0.920,>99
OC1=C(CCl)CCO1,O=C1OCCC1CCl,-0.977,-0.943,>99
OC1=C(CF)CCO1,O=C1OCCC1CF,-0.981,-0.954,>99